Enthalpies of isomers of C8H16O, calculated (gas phase, 298.15 K, machine-learned potential, ±1.7 kJ/mol)

isomer	ΔH relative to the lowest isomer listed (kJ/mol)
CC[C@@H]1CC[C@H](CO)C1	0
CC(C)(C)[C@@H]1CC[C@H]1O	49
CC(C)[C@@H]1CC[C@H]1CO	66
CC[C@@H]1CC[C@H]1COC	113